Conformers (calculated, isolated molecules, atoms numbered as in the SMILES, hydrogens last, ±0.4 kJ/mol)

**C=C[C@H](S)O/C=C/CN**

conformer	shape	ΔE (kJ/mol)
1	C1-C2-C3-S4 119°; C2-C3-S4-H14 166°; C2-C3-O5-C6 -162°; C3-O5-C6-C7 2°; C6-C7-C8-N9 -120°	0.00
2	C1-C2-C3-S4 -108°; C2-C3-S4-H14 -40°; C2-C3-O5-C6 -163°; C3-O5-C6-C7 -1°; C6-C7-C8-N9 -120°	1.73
3	C1-C2-C3-S4 -108°; C2-C3-S4-H14 -39°; C2-C3-O5-C6 -164°; C3-O5-C6-C7 0°; C6-C7-C8-N9 122°	1.90
4	C1-C2-C3-S4 119°; C2-C3-S4-H14 162°; C2-C3-O5-C6 -166°; C3-O5-C6-C7 -152°; C6-C7-C8-N9 -117°	4.40
5	C1-C2-C3-S4 -110°; C2-C3-S4-H14 -55°; C2-C3-O5-C6 -169°; C3-O5-C6-C7 168°; C6-C7-C8-N9 121°	5.51

**C=C[C@H](S)O/C=C/N(C)C**

conformer	shape	ΔE (kJ/mol)
1	C1-C2-C3-S4 121°; C2-C3-S4-H15 -51°; C2-C3-O5-C6 -170°; C3-O5-C6-C7 127°; C6-C7-N8-C9 -140°	0.00
2	C1-C2-C3-S4 -109°; C2-C3-S4-H15 -53°; C2-C3-O5-C6 -169°; C3-O5-C6-C7 136°; C6-C7-N8-C9 9°	3.85
3	C1-C2-C3-S4 -16°; C2-C3-S4-H15 -55°; C2-C3-O5-C6 -165°; C3-O5-C6-C7 137°; C6-C7-N8-C9 9°	4.72
4	C1-C2-C3-S4 -107°; C2-C3-S4-H15 -174°; C2-C3-O5-C6 -168°; C3-O5-C6-C7 -125°; C6-C7-N8-C9 6°	4.89
5	C1-C2-C3-S4 136°; C2-C3-S4-H15 172°; C2-C3-O5-C6 70°; C3-O5-C6-C7 158°; C6-C7-N8-C9 -5°	8.55

**C=C[C@H](S)O/C=C\NC(C)=O**

conformer	shape	ΔE (kJ/mol)
1	C1-C2-C3-S4 117°; C2-C3-S4-H16 -51°; C2-C3-O5-C6 -171°; C3-O5-C6-C7 145°; C6-C7-N8-C9 180°	0.00
2	C1-C2-C3-S4 -111°; C2-C3-S4-H16 -176°; C2-C3-O5-C6 -167°; C3-O5-C6-C7 -132°; C6-C7-N8-C9 -179°	2.82
3	C1-C2-C3-S4 -113°; C2-C3-S4-H16 -53°; C2-C3-O5-C6 -171°; C3-O5-C6-C7 152°; C6-C7-N8-C9 180°	3.18
4	C1-C2-C3-S4 -15°; C2-C3-S4-H16 -56°; C2-C3-O5-C6 -164°; C3-O5-C6-C7 173°; C6-C7-N8-C9 -179°	4.49
5	C1-C2-C3-S4 -116°; C2-C3-S4-H16 -50°; C2-C3-O5-C6 -69°; C3-O5-C6-C7 -157°; C6-C7-N8-C9 -179°	6.89

**C=C[C@H](S)O/C=C/OC(F)(F)F**

conformer	shape	ΔE (kJ/mol)
1	C1-C2-C3-S4 120°; C2-C3-S4-H17 -45°; C2-C3-O5-C6 -164°; C3-O5-C6-C7 -1°; C6-C7-O8-C9 123°	0.00
2	C1-C2-C3-S4 -111°; C2-C3-S4-H17 -46°; C2-C3-O5-C6 -164°; C3-O5-C6-C7 -1°; C6-C7-O8-C9 120°	3.71
3	C1-C2-C3-S4 119°; C2-C3-S4-H17 164°; C2-C3-O5-C6 -165°; C3-O5-C6-C7 -140°; C6-C7-O8-C9 132°	5.10
4	C1-C2-C3-S4 -109°; C2-C3-S4-H17 -52°; C2-C3-O5-C6 -172°; C3-O5-C6-C7 148°; C6-C7-O8-C9 -134°	5.66
5	C1-C2-C3-S4 -18°; C2-C3-S4-H17 -53°; C2-C3-O5-C6 -159°; C3-O5-C6-C7 -3°; C6-C7-O8-C9 175°	8.07

**C=C[C@H](S)O/C=C/S(C)(=O)=O**

conformer	shape	ΔE (kJ/mol)
1	C1-C2-C3-S4 119°; C2-C3-S4-H16 -43°; C2-C3-O5-C6 -163°; C3-O5-C6-C7 -2°; C6-C7-S8-C9 110°	0.00
2	C1-C2-C3-S4 -111°; C2-C3-S4-H16 -42°; C2-C3-O5-C6 -163°; C3-O5-C6-C7 -1°; C6-C7-S8-C9 111°	3.54
3	C1-C2-C3-S4 -16°; C2-C3-S4-H16 -54°; C2-C3-O5-C6 -165°; C3-O5-C6-C7 -178°; C6-C7-S8-C9 -111°	6.94
4	C1-C2-C3-S4 -111°; C2-C3-S4-H16 -53°; C2-C3-O5-C6 -169°; C3-O5-C6-C7 -175°; C6-C7-S8-C9 113°	8.35
5	C1-C2-C3-S4 -119°; C2-C3-S4-H16 -49°; C2-C3-O5-C6 -73°; C3-O5-C6-C7 174°; C6-C7-S8-C9 -112°	10.92